# Electron affinities of radicals, calculated (isolated molecules, 298.15 K, ±2 kJ/mol)

| radical | anion | electron affinity (kJ/mol) |
| --- | --- | --- |
| [NH]C(=O)c1c[nH]c(S)n1 | [NH-]C(=O)c1c[nH]c(S)n1 | 272 |
| NC(=O)C1=C[N]C(S)=N1 | NC(=O)c1c[n-]c(S)n1 | 296 |
| NC(=O)c1c[nH]c([S])n1 | NC(=O)c1c[nH]c([S-])n1 | 268 |
| [O]Cc1cc2ccc(S)cc2o1 | [O-]Cc1cc2ccc(S)cc2o1 | 241 |
| OCc1cc2ccc([S])cc2o1 | OCc1cc2ccc([S-])cc2o1 | 238 |
| [NH]c1ccc2cccc(C(F)(F)F)c2c1 | [NH-]c1ccc2cccc(C(F)(F)F)c2c1 | 216 |